**Cactus cut from magnesium oxide, Mg15O15, heated, 1.5 ps at each temperature, calculated**

| temperature (K) | bonds left from before heating | pieces | outcome |
| --- | --- | --- | --- |
| 300 | 100% | 1 | bends but holds |
| 700 | 100% | 1 | bends but holds |
| 1100 | 93% | 1 | bends but holds |
| 1600 | 93% | 1 | bends but holds |
| 2200 | 82% | 1 | rearranges |

---

**Skateboard cut from magnesium oxide, Mg33O33, heated, 1.5 ps at each temperature**

| temperature (K) | bonds left from before heating | pieces | outcome |
| --- | --- | --- | --- |
| 300 | 92% | 1 | bends but holds |
| 700 | 93% | 1 | folds up |
| 1100 | 92% | 1 | bends but holds |
| 1600 | 93% | 1 | bends but holds |
| 2200 | 81% | 1 | rearranges |